Tautomeric equilibria, calculated (gas phase, 298.15 K, ±1.5 kJ/mol)

tautomer A,tautomer B,ΔH (A to B) (kJ/mol),ΔG (A to B) (kJ/mol)
CC(O)=CCCOC=O,CC(=O)CCCOC=O,-38.2,-41.3
C=C(O)CCCOC=O,CC(=O)CCCOC=O,-52.6,-51.9
N=C(N)CC=C(O)O,N=C(N)CCC(=O)O,-84.5,-84.7
CCN1CC(F)C=C1O,CCN1CC(F)CC1=O,-103.4,-105.2
CC(C)(C)C1CNN=N1,CC(C)(C)C1CN=NN1,0.3,1.5
CSCC(O)=NCN,CSCC(=O)NCN,-57.6,-59.1
CSC=C(O)NCN,CSCC(=O)NCN,-103.0,-105.1
C=Cc1ccc[nH]c1=N,C=Cc1cccnc1N,-57.5,-57.3
CC=C1C=CC=NC1=N,C=Cc1cccnc1N,-92.2,-89.0
N=C(O)n1ncnn1,NC(=O)n1ncnn1,-66.3,-68.2
C#CCOC(O)=CC=C,C#CCOC(=O)CC=C,-84.0,-85.6
N=c1ccc(Br)c[nH]1,Nc1ccc(Br)cn1,-63.5,-63.3
C=C(O)Cc1ccco1,CC(O)=Cc1ccco1,-35.9,-35.3
CC(=O)Cc1ccco1,CC(O)=Cc1ccco1,13.5,17.7
CC(O)=C(O)C(=N)O,CC(=O)C(O)C(N)=O,-92.6,-94.5
CC(=O)C(O)C(=N)O,CC(=O)C(O)C(N)=O,-59.6,-60.8
CC(=O)C(O)=C(N)O,CC(=O)C(O)C(N)=O,-43.2,-44.9
CC(O)C(=O)C(N)=O,CC(=O)C(O)C(N)=O,-24.4,-24.1
S=C1CC=C(Br)S1,Sc1ccc(Br)s1,-37.4,-38.3